Distorted molecules: computed positions (Å) and forces (eV/Å, ±0.009); atoms in the order of the SMILES, hydrogens last

## COCCSC(=O)CC(F)F

Energy above the relaxed shape: 1.36 eV

atom	x (Å)	y (Å)	z (Å)	Fx (eV/Å)	Fy (eV/Å)	Fz (eV/Å)
C1	1.26	2.89	-1.59	2.58	-0.17	2.05
O2	0.25	2.60	-0.63	1.99	-0.47	0.13
C3	0.86	1.77	0.39	-3.78	5.43	3.55
C4	-0.33	1.36	1.32	1.34	0.51	-1.21
S5	-1.47	0.30	0.51	-0.24	-1.19	-0.24
C6	-0.64	-1.31	0.85	-1.85	3.78	-0.53
O7	0.37	-1.33	1.45	1.83	-0.93	0.93
C8	-1.45	-2.38	0.32	-0.15	-3.58	-1.28
C9	-0.52	-3.36	-0.48	2.55	0.17	4.08
F10	-1.17	-4.49	-0.73	-0.78	-0.80	-0.91
F11	-0.02	-2.83	-1.61	-0.50	0.08	-0.25
H12	0.81	3.44	-2.33	-0.92	1.64	-1.55
H13	2.23	3.46	-1.15	-2.36	-1.00	-0.75
H14	1.69	2.02	-2.10	-0.30	-0.27	0.42
H15	1.27	0.99	-0.01	2.52	-4.39	-2.18
H16	1.57	2.36	1.05	-0.58	-0.62	-1.13
H17	-0.88	2.23	1.62	-0.08	0.46	0.15
H18	0.08	0.87	2.17	0.16	-0.46	0.84
H19	-1.88	-2.96	1.18	0.41	0.51	-0.94
H20	-2.24	-2.11	-0.39	0.04	0.45	0.47
H21	0.41	-3.66	0.22	-1.90	0.83	-1.66

## NC[C@@H](CC=O)C1CC1

Energy above the relaxed shape: 0.41 eV

atom	x (Å)	y (Å)	z (Å)	Fx (eV/Å)	Fy (eV/Å)	Fz (eV/Å)
N1	-1.04	-1.55	1.92	-2.41	0.52	0.17
C2	-0.24	-1.39	0.76	0.49	-0.81	-1.72
C3	-0.36	0.00	0.14	0.55	0.95	0.40
C4	0.03	1.10	1.16	-0.50	-0.86	-0.32
C5	1.44	1.13	1.64	1.33	-1.94	-0.93
O6	2.33	0.34	1.30	-1.47	1.51	0.70
C7	0.47	0.16	-1.11	0.31	-1.04	-0.63
C8	-0.15	-0.34	-2.41	-2.70	-0.19	0.80
C9	0.00	1.10	-2.16	2.46	2.16	-1.00
H10	-2.04	-1.60	1.62	1.21	0.05	0.62
H11	-0.84	-2.42	2.37	0.13	-0.50	0.27
H12	-0.48	-2.13	-0.05	0.21	0.51	0.46
H13	0.79	-1.56	1.03	0.45	0.01	0.01
H14	-1.41	0.17	-0.14	0.28	-0.03	0.10
H15	-0.60	0.97	2.05	0.03	0.24	0.10
H16	-0.17	2.09	0.75	-0.18	0.25	-0.04
H17	1.64	1.92	2.36	0.34	0.38	0.37
H18	1.56	0.00	-1.08	-0.69	0.10	0.40
H19	-1.22	-0.66	-2.38	1.40	0.01	0.13
H20	0.42	-0.80	-3.15	0.84	-0.53	-0.80
H21	-0.84	1.71	-1.89	-0.56	0.17	-0.14
H22	0.81	1.68	-2.74	-1.52	-0.99	1.04

## N#CC/C(O)=C\CCO

Energy above the relaxed shape: 0.27 eV

atom	x (Å)	y (Å)	z (Å)	Fx (eV/Å)	Fy (eV/Å)	Fz (eV/Å)
N1	-2.65	-0.96	1.88	-0.98	-0.61	0.11
C2	-1.62	-0.45	1.88	0.93	0.88	-0.35
C3	-0.34	0.25	1.75	0.11	-0.57	-0.49
C4	-0.31	1.17	0.55	-1.57	0.11	2.08
O5	-1.20	2.20	0.81	0.43	0.70	-1.75
C6	0.41	1.01	-0.52	1.05	0.18	-2.07
C7	1.35	-0.15	-0.79	-0.59	1.50	-2.81
C8	0.64	-1.30	-1.53	2.22	-0.51	-0.55
O9	-0.27	-1.95	-0.72	-1.64	-0.07	0.83
H10	-0.16	0.82	2.64	0.12	0.33	0.55
H11	0.42	-0.51	1.65	0.15	-0.02	0.08
H12	-1.20	2.77	-0.01	-0.13	-0.70	1.28
H13	0.30	1.76	-1.34	0.10	-0.64	0.73
H14	1.82	-0.49	0.07	0.74	-0.71	1.56
H15	2.15	0.25	-1.48	-0.64	-0.46	0.69
H16	0.19	-0.97	-2.47	0.18	0.05	0.12
H17	1.44	-2.09	-1.75	-0.96	1.00	0.01
H18	-1.06	-1.39	-0.63	0.49	-0.46	0.00

## CC#CC1=C[C@@H]1Oc1ccccc1

Energy above the relaxed shape: 2.21 eV

atom	x (Å)	y (Å)	z (Å)	Fx (eV/Å)	Fy (eV/Å)	Fz (eV/Å)
C1	-2.80	0.65	-3.29	0.22	5.17	6.11
C2	-2.53	0.02	-1.94	-1.92	3.74	-9.10
C3	-2.28	-0.47	-0.94	2.01	-4.71	9.86
C4	-1.98	-1.13	0.35	1.15	3.13	-6.71
C5	-2.26	-1.79	1.36	-4.19	-1.95	5.98
C6	-0.85	-1.58	1.20	1.40	-1.71	-0.82
O7	-0.18	-0.65	1.98	0.88	0.68	0.19
C8	0.95	-0.09	1.37	-1.92	-1.70	0.99
C9	1.81	0.56	2.22	0.76	2.86	3.08
C10	2.92	1.31	1.82	-3.89	-4.61	-6.15
C11	3.20	1.16	0.38	0.80	0.07	1.95
C12	2.47	0.37	-0.46	-3.44	-0.53	2.37
C13	1.21	-0.26	0.08	2.75	0.59	-4.29
H14	-3.74	1.28	-3.15	1.13	-0.99	-0.55
H15	-1.97	1.40	-3.43	-0.76	-0.70	-0.06
H16	-2.84	0.05	-4.05	-0.39	-3.56	-3.96
H17	-3.09	-2.02	2.11	1.40	0.02	-1.28
H18	-0.24	-2.50	0.94	-0.34	1.32	0.20
H19	1.46	0.71	3.27	0.37	-0.56	-0.90
H20	3.51	1.82	2.39	2.87	2.64	3.15
H21	4.13	1.55	0.03	0.31	0.55	-0.32
H22	2.61	0.34	-1.51	0.49	-0.23	-0.77
H23	0.61	-0.81	-0.67	0.32	0.50	1.04

## NC[C@@H](N)C(=O)NCc1ccc(F)cc1

Energy above the relaxed shape: 1.29 eV

atom	x (Å)	y (Å)	z (Å)	Fx (eV/Å)	Fy (eV/Å)	Fz (eV/Å)
N1	1.78	1.84	-1.40	-0.03	0.00	0.03
C2	2.88	0.88	-1.43	0.03	0.05	-0.10
C3	2.70	-0.10	-0.28	-0.22	-0.13	-0.48
N4	2.70	0.54	1.04	-0.17	-0.10	-0.02
C5	1.41	-0.89	-0.49	-2.36	-1.77	-5.16
O6	0.93	-1.24	-1.83	2.47	1.85	7.37
N7	0.78	-1.26	0.65	0.19	0.19	-1.75
C8	-0.49	-1.94	0.63	-0.23	-0.20	-0.02
C9	-1.66	-0.99	0.57	-0.01	0.10	-0.01
C10	-2.36	-0.65	1.72	0.02	-0.01	0.01
C11	-3.41	0.27	1.68	0.01	0.00	-0.04
C12	-3.74	0.83	0.46	-0.03	0.00	0.03
F13	-4.75	1.71	0.41	0.02	-0.02	0.00
C14	-3.07	0.51	-0.71	0.00	-0.01	0.01
C15	-2.03	-0.41	-0.64	0.04	-0.04	-0.06
H16	0.95	1.42	-1.80	0.03	-0.04	0.00
H17	2.00	2.65	-1.96	0.02	0.00	0.00
H18	3.82	1.41	-1.29	0.01	0.00	0.02
H19	2.94	0.32	-2.37	-0.03	-0.02	0.04
H20	3.51	-0.84	-0.30	-0.02	-0.01	-0.02
H21	3.65	0.75	1.32	0.02	-0.04	-0.01
H22	2.22	1.42	0.94	-0.01	0.03	-0.02
H23	1.14	-0.84	1.49	0.16	0.11	0.06
H24	-0.56	-2.56	1.53	0.02	0.02	0.03
H25	-0.50	-2.60	-0.24	0.05	0.06	-0.01
H26	-2.09	-1.10	2.67	0.00	0.00	0.02
H27	-3.96	0.54	2.57	-0.02	0.00	0.02
H28	-3.37	0.96	-1.64	0.00	-0.01	0.00
H29	-1.49	-0.68	-1.54	0.03	0.00	0.02

## NC(=O)/C=C\c1cccc(C(=O)O)c1

Energy above the relaxed shape: 1.38 eV

atom	x (Å)	y (Å)	z (Å)	Fx (eV/Å)	Fy (eV/Å)	Fz (eV/Å)
N1	1.58	-1.87	-1.88	-0.16	-0.27	1.33
C2	0.56	-1.61	-2.80	2.38	-0.99	3.75
O3	0.90	-1.35	-3.89	-0.31	0.96	-3.90
C4	-0.81	-1.75	-2.27	-1.38	0.11	0.32
C5	-1.32	-1.07	-1.21	0.18	-1.60	-2.76
C6	-0.67	-0.08	-0.45	-0.63	0.14	2.85
C7	0.17	0.84	-0.95	2.60	2.85	0.85
C8	0.84	1.82	-0.07	-3.13	-4.64	-3.84
C9	0.57	1.74	1.21	2.66	4.25	2.97
C10	-0.27	0.91	1.80	-3.58	-4.15	-1.14
C11	-0.64	0.88	3.22	1.39	1.75	-1.31
O12	-1.42	0.14	3.70	-1.45	-1.58	1.28
O13	-0.02	1.86	3.89	-0.55	-0.38	3.32
C14	-0.94	-0.03	0.94	-0.14	-0.17	1.52
H15	2.57	-1.74	-2.09	-1.05	0.05	-0.38
H16	1.38	-2.04	-0.90	-0.09	0.10	-0.61
H17	-1.44	-2.44	-2.86	0.30	0.54	0.44
H18	-2.36	-1.19	-1.04	-0.92	-0.42	0.43
H19	0.40	0.87	-1.98	0.05	0.03	-0.65
H20	1.50	2.38	-0.58	2.18	2.39	-0.93
H21	1.02	2.50	1.87	0.10	-0.35	-0.20
H22	-0.28	1.72	4.88	0.68	0.50	-2.67
H23	-1.67	-0.75	1.42	0.87	0.86	-0.66